## Vibrations of CC(=O)CC(=O)[C@H](O)N(C)C, C7H13NO3 (calculated, gas phase, harmonic)

Vibrational wavenumbers, cm⁻¹: 37, 69, 77, 92, 144, 156, 184, 227, 242, 269, 288, 330, 374, 392, 420, 463, 467, 539, 579, 622, 692, 807, 834, 893, 930, 996, 1035, 1071, 1076, 1101, 1119, 1177, 1191, 1205, 1215, 1240, 1281, 1323, 1344, 1395, 1400, 1438, 1445, 1447, 1473, 1479, 1485, 1489, 1503, 1514, 1529, 1771, 1776, 2999, 3011, 3042, 3054, 3058, 3082, 3086, 3108, 3115, 3116, 3126, 3165, 3719
Zero-point energy: 528 kJ/mol
Entropy at 298.15 K (vibrations below 60 cm^-1 counted as 60): 464.3 J/(mol K)
Rotational constants (GHz): 1.361, 0.952, 0.736